**Effects of one substituent, calculated (isolated molecules, 298.15 K, ±0.03 eV)**

Hydrogenation of the C=O bond with [H][H]:

substituent	molecule	product	reaction enthalpy (eV)
4-pyridyl	O=C(CC1CCC1)c1ccncc1	OC(CC1CCC1)c1ccncc1	-0.609
H	O=CCC1CCC1	OCCC1CCC1	-0.709
methoxymethyl	COCC(=O)CC1CCC1	COCC(O)CC1CCC1	-0.744
4-chlorophenyl	O=C(CC1CCC1)c1ccc(Cl)cc1	OC(CC1CCC1)c1ccc(Cl)cc1	-0.546
4-methylphenyl	Cc1ccc(C(=O)CC2CCC2)cc1	Cc1ccc(C(O)CC2CCC2)cc1	-0.533
4-nitrophenyl	O=C(CC1CCC1)c1ccc([N+](=O)[O-])cc1	O=[N+]([O-])c1ccc(C(O)CC2CCC2)cc1	-0.604
4-methoxyphenyl	COc1ccc(C(=O)CC2CCC2)cc1	COc1ccc(C(O)CC2CCC2)cc1	-0.505
2-furyl	O=C(CC1CCC1)c1ccco1	OC(CC1CCC1)c1ccco1	-0.516

Proton affinity:

substituent	molecule	product	proton affinity (eV)
phenyl	O=CCC(O)Cc1ccccc1	O=CCC([OH2+])Cc1ccccc1	8.888
hydroxymethyl	O=CCC(O)CCO	O=CCC([OH2+])CCO	9.186
ethyl	CCCC(O)CC=O	CCCC([OH2+])CC=O	8.757
hydroxy	O=CCC(O)CO	O=CCC([OH2+])CO	8.725
nitro	O=CCC(O)C[N+](=O)[O-]	O=CCC([OH2+])C[N+](=O)[O-]	8.494
mercapto	O=CCC(O)CS	O=CCC([OH2+])CS	8.695
chloro	O=CCC(O)CCl	O=CCC([OH2+])CCl	8.511
methylthio	CSCC(O)CC=O	CSCC([OH2+])CC=O	8.811
methoxy	COCC(O)CC=O	COCC([OH2+])CC=O	8.907
formyl	O=CCC(O)CC=O	O=CCC([OH2+])CC=O	8.870
vinyl	C=CCC(O)CC=O	C=CCC([OH2+])CC=O	8.795
methyl	CCC(O)CC=O	CCC([OH2+])CC=O	8.741
bromo	O=CCC(O)CBr	O=CCC([OH2+])CBr	8.607
acetyl	CC(=O)CC(O)CC=O	CC(=O)CC([OH2+])CC=O	9.103
isopropyl	CC(C)CC(O)CC=O	CC(C)CC([OH2+])CC=O	8.777
methylsulfonyl	CS(=O)(=O)CC(O)CC=O	CS(=O)(=O)CC([OH2+])CC=O	8.861
ethynyl	C#CCC(O)CC=O	C#CCC([OH2+])CC=O	8.699
acetoxy	CC(=O)OCC(O)CC=O	CC(=O)OCC([OH2+])CC=O	9.127
fluoro	O=CCC(O)CF	O=CCC([OH2+])CF	8.454
benzyl	O=CCC(O)CCc1ccccc1	O=CCC([OH2+])CCc1ccccc1	9.060
carboxy	O=CCC(O)CC(=O)O	O=CCC([OH2+])CC(=O)O	8.942
cyclopropyl	O=CCC(O)CC1CC1	O=CCC([OH2+])CC1CC1	8.865
tert-butyl	CC(C)(C)CC(O)CC=O	CC(C)(C)CC([OH2+])CC=O	8.868
trifluoromethyl	O=CCC(O)CC(F)(F)F	O=CCC([OH2+])CC(F)(F)F	8.464
methoxycarbonyl	COC(=O)CC(O)CC=O	COC(=O)CC([OH2+])CC=O	9.123